Enthalpies of isomers, calculated (gas phase, 298.15 K)

C6H11BrS (±0.8 kJ/mol):

isomer: relative enthalpy (kJ/mol)
- S[C@H]1CC[C@H](Br)CC1: 0
- S[C@H]1CC[C@@H](Br)CC1: 0

C8H15NO2 (±0.9 kJ/mol):

- CC(C)(C)[C@@H]1CC[C@@H]1[N+](=O)[O-]: 13
- CC(C)(C)[C@@H]1CC[C@H]1[N+](=O)[O-]: 0

C14H18O2 (±1.1 kJ/mol):

- COc1ccc([C@@H]2CC[C@@H]2CC(C)=O)cc1: 1
- COc1ccc([C@@H]2CC[C@H]2CC(C)=O)cc1: 0

C7H10F3NO (±2 kJ/mol):

- FC(F)(F)OC/N=C/C1CCC1: 123
- FC(F)(F)O/C=N/CC1CCC1: 118
- C=CC/N=C(\CC(F)(F)F)OC: 105
- C=CC/C(=N\CC(F)(F)F)OC: 98
- NCC/C=C/C(=O)CC(F)(F)F: 53
- NCCC(=O)/C=C/CC(F)(F)F: 39
- C=CCC(=O)N(C)CC(F)(F)F: 35
- C=CCN(C)C(=O)CC(F)(F)F: 34
- O=C(CC(F)(F)F)NCC1CC1: 27
- O=C(CC1CC1)NCC(F)(F)F: 23
- CC(C)/C=N/C(=O)CC(F)(F)F: 8
- C=CCCC(=O)NCC(F)(F)F: 0

C2H9NOSi (±1 kJ/mol):

- CO[SiH2]CN: 81
- NCC[SiH2]O: 0

C9H9FO (±0.9 kJ/mol):

- O[C@@H]1C[C@@H]1c1ccc(F)cc1: 3
- O[C@@H]1C[C@H]1c1ccc(F)cc1: 0